Computed isomers of C4H9NO6S (isolated molecules, 298.15 K, from a machine-learned potential, ±0.5 kcal/mol)

{"isomer": "CS(=O)(=O)C[C@H](O)[C@H](O)[N+](=O)[O-]", "delta_h_relative_to_the_lowest_isomer_listed_kcal_per_mol": 12.8}
{"isomer": "CS(=O)(=O)C[C@H](O)CO[N+](=O)[O-]", "delta_h_relative_to_the_lowest_isomer_listed_kcal_per_mol": 42.9}
{"isomer": "CO[C@](O)(CS(C)(=O)=O)[N+](=O)[O-]", "delta_h_relative_to_the_lowest_isomer_listed_kcal_per_mol": 18.3}
{"isomer": "C[C@H](CC[N+](=O)[O-])OS(=O)(=O)O", "delta_h_relative_to_the_lowest_isomer_listed_kcal_per_mol": 0.0}